**Conformers of CN(C)[C@H](C#N)CS(C)(=O)=O, calculated (isolated molecules, atoms numbered as in the SMILES, hydrogens last, ±0.4 kJ/mol)**

conformer,shape,relative energy (kJ/mol)
1,C1-N2-C4-C5 -73°; N2-C4-C7-S8 -69°; C4-C7-S8-C9 80°,0.0
2,C1-N2-C4-C5 58°; N2-C4-C7-S8 -160°; C4-C7-S8-C9 -82°,3.1
3,C1-N2-C4-C5 -64°; N2-C4-C7-S8 -49°; C4-C7-S8-C9 -37°,11.3
4,C1-N2-C4-C5 68°; N2-C4-C7-S8 -159°; C4-C7-S8-C9 -80°,11.9
5,C1-N2-C4-C5 -67°; N2-C4-C7-S8 -152°; C4-C7-S8-C9 178°,13.0